Bonds broken and formed, computed (gas phase, 298.15 K, bond dissociation enthalpies in kcal/mol, ±0.5 kcal/mol):

FC(F)(F)C1C=COC1 + F -> FC1C=COC1 + FC(F)F; broken C-C in FC(F)(F)C1C=COC1 82.8, F-H in F 136.3; formed C-F in FC1C=COC1 98.3, C-H in FC(F)F 106.6; ΔH 219.1 - 204.9 = 14.2 kcal/mol